# Reaction enthalpies from bond strengths (calculated, isolated molecules, 298.15 K, bond dissociation enthalpies in kJ/mol, machine-learned potential, ±2 kJ/mol)

COCCC(O)c1ccc(C#N)cc1 + Cl -> COCCC(O)c1ccc(C#N)cc1Cl + [H][H]; broken C-H in COCCC(O)c1ccc(C#N)cc1 471.8, Cl-H in Cl 431.1; formed C-Cl in COCCC(O)c1ccc(C#N)cc1Cl 401.8, H-H in [H][H] 435.4; ΔH 902.9 - 837.2 = 65.7 kJ/mol

CC(=O)OC(CS)c1ccccc1 + [H][H] -> CC=O + OC(CS)c1ccccc1; broken C-O in CC(=O)OC(CS)c1ccccc1 421.3, H-H in [H][H] 435.4; formed C-H in CC=O 372.9, O-H in OC(CS)c1ccccc1 451.2; ΔH 856.7 - 824.1 = 32.6 kJ/mol